A relaxed molecule, computed positions (Å). Atoms in no particular order

18
C3H9BO5
H -0.302 -0.993 1.534
O 2.687 -0.304 -0.236
H -1.377 -1.148 -0.709
C -1.075 -0.178 -0.310
C -1.051 -0.274 1.206
H 0.462 1.642 0.356
O 1.251 -2.147 -0.566
O 0.628 1.546 -0.592
O -0.706 0.977 1.802
B 1.466 -0.804 -0.545
H 0.154 0.170 -1.999
H -1.460 1.558 1.665
O -2.055 0.782 -0.687
H 2.048 -2.643 -0.367
H -2.027 -0.604 1.563
C 0.277 0.182 -0.912
H 2.657 0.658 -0.272
H -1.575 1.579 -0.934

Bonds of each atom but hydrogen, with their lengths:
O2: B10 1.355, H17 0.963
C4: H3 1.091, C5 1.519, O13 1.423, C16 1.523
C5: H1 1.089, C4 1.519, O9 1.428, H15 1.090
O7: B10 1.360, H14 0.960
O8: H6 0.967, C16 1.444
O9: C5 1.428, H12 0.962
B10: O2 1.355, O7 1.360, C16 1.588
O13: C4 1.423, H18 0.963
C16: C4 1.523, O8 1.444, B10 1.588, H11 1.094

C4 [C@@H]: H3, O13, C16 clockwise seen from C5
C16 [C@@H]: H11, O8, B10 clockwise seen from C4

SMILES: OC[C@@H](O)[C@@H](O)B(O)O

Atoms in the order of the SMILES: O9, C5, C4, O13, C16, O8, B10, O2, O7